Computed conformers (gas phase, atoms numbered as in the SMILES, hydrogens last, machine-learned potential, ±0.4 kJ/mol)

CCCc1ccc(C(F)F)c2[nH]cnc12:

conformer: shape | ΔE (kJ/mol)
1: C1-C2-C3-C4 -179°; C2-C3-C4-C5 -106°; C6-C7-C8-F9 -136° | 0.00
2: C1-C2-C3-C4 -61°; C2-C3-C4-C5 107°; C6-C7-C8-F9 -114° | 0.09
3: C1-C2-C3-C4 180°; C2-C3-C4-C5 -102°; C6-C7-C8-F9 155° | 4.02
4: C1-C2-C3-C4 -63°; C2-C3-C4-C5 -78°; C6-C7-C8-F9 167° | 5.60

CCCc1cccc([C@@H](C)c2ccccc2C)c1C:

1: C1-C2-C3-C4 -62°; C2-C3-C4-C5 103°; C7-C8-C9-C10 -19°; C8-C9-C11-C12 -39° | 0.00
2: C1-C2-C3-C4 178°; C2-C3-C4-C5 93°; C7-C8-C9-C10 -11°; C8-C9-C11-C12 -38° | 0.40
3: C1-C2-C3-C4 65°; C2-C3-C4-C5 76°; C7-C8-C9-C10 -11°; C8-C9-C11-C12 -39° | 3.73
4: C1-C2-C3-C4 179°; C2-C3-C4-C5 91°; C7-C8-C9-C10 -7°; C8-C9-C11-C12 135° | 7.24
5: C1-C2-C3-C4 -62°; C2-C3-C4-C5 105°; C7-C8-C9-C10 95°; C8-C9-C11-C12 -122° | 7.57

CCCc1cccc(N(C(C)=O)C(F)(F)F)c1B(O)O:

1: C1-C2-C3-C4 -63°; C2-C3-C4-C5 -73°; C7-C8-N9-C10 95°; C8-N9-C10-C11 -169°; C8-N9-C13-F14 -26°; hydrogen bond O19-H···O12 2.03 Å | 0.00
2: C1-C2-C3-C4 -62°; C2-C3-C4-C5 -71°; C7-C8-N9-C10 -78°; C8-N9-C10-C11 -21°; C8-N9-C13-F14 147° | 1.53
3: C1-C2-C3-C4 64°; C2-C3-C4-C5 74°; C7-C8-N9-C10 80°; C8-N9-C10-C11 14°; C8-N9-C13-F14 101° | 12.84
4: C1-C2-C3-C4 66°; C2-C3-C4-C5 84°; C7-C8-N9-C10 116°; C8-N9-C10-C11 -170°; C8-N9-C13-F14 101° | 23.32

CCCc1ccnnn1:

1: C1-C2-C3-C4 177°; C2-C3-C4-C5 99° | 0.00
2: C1-C2-C3-C4 -65°; C2-C3-C4-C5 106° | 0.18

CCCc1cnc(NN)nn1:

1: C1-C2-C3-C4 179°; C2-C3-C4-C5 91°; N6-C7-N8-N9 -166°; C7-N8-N9-H21 34° | 0.00
2: C1-C2-C3-C4 64°; C2-C3-C4-C5 -101°; N6-C7-N8-N9 -167°; C7-N8-N9-H21 34° | 0.15
3: C1-C2-C3-C4 64°; C2-C3-C4-C5 -103°; N6-C7-N8-N9 166°; C7-N8-N9-H21 -33° | 0.27
4: C1-C2-C3-C4 -64°; C2-C3-C4-C5 111°; N6-C7-N8-N9 16°; C7-N8-N9-H21 37° | 2.24
5: C1-C2-C3-C4 -179°; C2-C3-C4-C5 -92°; N6-C7-N8-N9 18°; C7-N8-N9-H21 34° | 2.33

CCCc1nc(N)nn1C(F)F:

1: C1-C2-C3-C4 63°; C2-C3-C4-N5 59°; N5-C6-N7-H20 27°; N8-N9-C10-F11 119° | 0.00
2: C1-C2-C3-C4 65°; C2-C3-C4-N5 57°; N5-C6-N7-H20 -160°; N8-N9-C10-F11 124° | 0.21
3: C1-C2-C3-C4 -179°; C2-C3-C4-N5 82°; N5-C6-N7-H20 159°; N8-N9-C10-F11 114° | 0.23
4: C1-C2-C3-C4 -66°; C2-C3-C4-N5 87°; N5-C6-N7-H20 159°; N8-N9-C10-F11 -129° | 1.61
5: C1-C2-C3-C4 179°; C2-C3-C4-N5 -25°; N5-C6-N7-H20 27°; N8-N9-C10-F11 -130° | 1.86